Conformers, computed (isolated molecules, atoms numbered as in the SMILES, hydrogens last, ±0.4 kJ/mol)

C(/C=C/C1CC1)=N/C1CC1

conformer	shape	energy above the lowest (kJ/mol)
1	N7-C1-C2-C3 179°; C2-C3-C4-C5 145°; C1-N7-C8-C9 -148°	0.00
2	N7-C1-C2-C3 178°; C2-C3-C4-C5 78°; C1-N7-C8-C9 -146°	6.15
3	N7-C1-C2-C3 -179°; C2-C3-C4-C5 10°; C1-N7-C8-C9 147°	6.61

C(=C\C1CC1)/C=N/C1CC1

conformer	shape	energy above the lowest (kJ/mol)
1	C1-C2-C3-C4 19°; C2-C1-C6-N7 -179°; C6-N7-C8-C9 -145°	0.00
2	C1-C2-C3-C4 -86°; C2-C1-C6-N7 -10°; C6-N7-C8-C9 -146°	11.51
3	C1-C2-C3-C4 -76°; C2-C1-C6-N7 1°; C6-N7-C8-C9 -143°	11.84

C(/C=C/C1CC1)=N/[C@H]1CO1

conformer	shape	energy above the lowest (kJ/mol)
1	N7-C1-C2-C3 -177°; C2-C3-C4-C5 -143°; C1-N7-C8-C9 130°	0.00
2	N7-C1-C2-C3 -179°; C2-C3-C4-C5 37°; C1-N7-C8-C9 -104°	0.26
3	N7-C1-C2-C3 -179°; C2-C3-C4-C5 -40°; C1-N7-C8-C9 -106°	0.41
4	N7-C1-C2-C3 -179°; C2-C3-C4-C5 78°; C1-N7-C8-C9 -103°	0.42
5	N7-C1-C2-C3 178°; C2-C3-C4-C5 -35°; C1-N7-C8-C9 131°	6.51

C(=C\C1CC1)/C=N/Oc1ccccc1

conformer	shape	energy above the lowest (kJ/mol)
1	C1-C2-C3-C4 145°; C2-C1-C6-N7 -180°; C6-N7-O8-C9 177°; N7-O8-C9-C10 176°	0.00
2	C1-C2-C3-C4 -13°; C2-C1-C6-N7 -180°; C6-N7-O8-C9 178°; N7-O8-C9-C10 -2°	5.86
3	C1-C2-C3-C4 -146°; C2-C1-C6-N7 -20°; C6-N7-O8-C9 173°; N7-O8-C9-C10 173°	12.78

C(=C\C1CCC1)/C=N/c1ccco1

conformer	shape	energy above the lowest (kJ/mol)
1	C1-C2-C3-C4 129°; C2-C1-C7-N8 -180°; C7-N8-C9-C10 -180°	0.00
2	C1-C2-C3-C4 131°; C2-C1-C7-N8 180°; C7-N8-C9-C10 180°	4.05
3	C1-C2-C3-C4 -53°; C2-C1-C7-N8 -180°; C7-N8-C9-C10 -180°	7.43
4	C1-C2-C3-C4 -128°; C2-C1-C7-N8 -3°; C7-N8-C9-C10 179°	11.03

C(/C=C/C1CCC1)=N/c1cccs1

conformer	shape	energy above the lowest (kJ/mol)
1	N8-C1-C2-C3 177°; C2-C3-C4-C5 127°; C1-N8-C9-C10 -51°	0.00
2	N8-C1-C2-C3 -180°; C2-C3-C4-C5 -12°; C1-N8-C9-C10 51°	1.05
3	N8-C1-C2-C3 -179°; C2-C3-C4-C5 128°; C1-N8-C9-C10 98°	2.98
4	N8-C1-C2-C3 177°; C2-C3-C4-C5 -131°; C1-N8-C9-C10 166°	4.07